One bond to hydrogen stretched or pressed, calculated positions (Å) and forces (eV/Å, ±0.009). Atoms in the order of the SMILES, hydrogens last

| molecule | bond | relaxed length (Å) | length (Å) | force on H, away from its neighbour (eV/Å) | energy above the relaxed shape (eV) |
| --- | --- | --- | --- | --- | --- |
| OC[C@H](CC1CCC1)c1ccccc1 | C8–H26 | 1.090 | 1.199 | -2.592 | 0.157 |
| OCC/C(S)=N/O | C2–H10 | 1.089 | 1.415 | -4.456 | 0.989 |

OC[C@H](CC1CCC1)c1ccccc1:

atom x y z Fx Fy Fz
O1 -2.230 2.310 -1.889 0.007 0.000 0.009
C2 -0.945 2.376 -1.299 0.001 -0.009 0.001
C3 -0.726 1.306 -0.232 -0.011 0.015 -0.006
C4 0.645 1.479 0.423 0.013 0.015 0.003
C5 0.877 0.567 1.610 0.050 0.006 -0.071
C6 2.208 0.688 2.385 0.006 0.005 -0.027
C7 2.156 -0.837 2.616 0.070 0.000 -0.098
C8 1.205 -0.932 1.404 1.204 -0.298 -1.942
C9 -0.925 -0.071 -0.821 -0.024 0.004 0.028
C10 -1.969 -0.887 -0.387 -0.003 0.004 0.008
C11 -2.162 -2.154 -0.930 -0.010 -0.007 0.003
C12 -1.313 -2.622 -1.925 0.006 0.022 0.021
C13 -0.274 -1.813 -2.375 0.008 0.016 -0.013
C14 -0.085 -0.549 -1.830 0.006 -0.018 -0.017
H15 -2.343 1.422 -2.239 -0.001 0.002 -0.004
H16 -0.162 2.301 -2.061 0.001 -0.003 -0.007
H17 -0.874 3.365 -0.847 0.002 0.006 0.005
H18 -1.493 1.454 0.534 -0.007 -0.003 -0.005
H19 0.741 2.519 0.754 -0.003 -0.005 -0.003
H20 1.435 1.315 -0.317 -0.002 -0.007 0.015
H21 0.044 0.659 2.313 0.009 -0.028 -0.015
H22 2.242 1.347 3.250 -0.005 0.005 0.017
H23 3.020 0.950 1.703 -0.015 -0.006 0.007
H24 3.090 -1.392 2.580 0.000 0.000 0.007
H25 1.637 -1.074 3.543 -0.028 -0.015 0.009
H26 1.818 -1.090 0.386 -1.331 0.344 2.198
H27 0.388 -1.650 1.436 0.050 -0.018 -0.096
H28 -2.633 -0.525 0.388 0.007 -0.007 -0.015
H29 -2.976 -2.772 -0.576 0.005 0.003 -0.003
H30 -1.459 -3.604 -2.349 -0.007 -0.021 -0.007
H31 0.389 -2.167 -3.152 0.002 -0.001 0.000
H32 0.731 0.067 -2.187 0.001 0.000 -0.003

OCC/C(S)=N/O:

atom x y z Fx Fy Fz
O1 0.856 1.321 1.556 0.427 -0.142 -0.158
C2 1.390 0.195 0.895 3.434 0.719 -0.101
C3 0.866 0.042 -0.525 0.350 0.097 -0.012
C4 -0.607 -0.242 -0.597 -0.010 -0.009 0.019
S5 -1.367 -0.543 -2.153 0.012 -0.001 0.012
N6 -1.289 -0.251 0.483 -0.045 0.009 0.041
O7 -2.638 -0.531 0.224 0.022 0.003 -0.014
H8 -0.085 1.150 1.651 -0.072 -0.085 -0.013
H9 1.196 -0.720 1.459 0.309 0.052 0.033
H10 2.791 0.389 0.843 -4.406 -0.646 0.161
H11 1.071 0.954 -1.090 -0.010 -0.026 0.003
H12 1.397 -0.776 -1.020 -0.010 0.027 0.014
H13 -0.226 -0.417 -2.838 0.003 0.004 0.002
H14 -3.032 -0.524 1.099 -0.005 0.000 0.014